## Proton affinities, computed (isolated molecules, 298.15 K, from a machine-learned potential, ±0.5 kcal/mol)

### CS(=O)c1ccc(F)s1

ion formed,atom,proton affinity (kcal/mol)
CS(=[OH+])c1ccc(F)s1,O,212.0

### COCC(=O)CC1CO1

ion formed,atom,proton affinity (kcal/mol)
COCC(=O)CC1C[OH+]1,O,207.9
COCC(=[OH+])CC1CO1,O,205.0
C[OH+]CC(=O)CC1CO1,O,202.1